## Calculated geometry of N#C[C@@H](Cc1ccncc1)C(=O)O, C9H8N2O2 (isolated molecules, Å, at the energy minimum)

21
N#C[C@@H](Cc1ccncc1)C(=O)O
C -0.686 -1.791 0.204
C -1.116 -1.234 1.553
C 0.807 0.184 -0.357
N -2.340 -1.317 -1.769
O -0.380 -1.202 2.502
H 0.253 0.150 -2.442
C 0.524 0.761 -1.592
N 0.910 2.970 -0.725
C 0.588 2.143 -1.723
O -2.386 -0.824 1.574
H 1.048 -1.822 -1.058
C 1.179 2.409 0.456
H -0.649 -2.875 0.337
C -1.637 -1.517 -0.874
H 0.373 2.608 -2.676
H 1.372 0.647 1.670
C 1.142 1.040 0.689
H 1.443 3.089 1.255
H 1.388 -1.605 0.661
H -2.567 -0.511 2.470
C 0.734 -1.304 -0.154

Rotational constants (GHz): 1.243, 0.638, 0.520